# Geometry and vibrations of CC[C@]1(C)C[C@](Br)(C(=O)O)OCN1C(=O)OC, C10H16BrNO5, computed (gas phase, Å, at the energy minimum)

33
C10H16BrNO5
H -1.275 1.467 1.512
H -1.403 2.603 -0.383
H -0.074 0.278 -1.877
O 1.645 -2.895 -0.577
C -0.593 0.621 1.530
H -2.180 1.559 -1.582
C 0.785 1.117 1.942
H -2.121 -1.060 -1.034
H 0.945 -1.354 2.320
H 0.033 -4.050 -2.278
C 1.380 -1.037 1.370
H -2.141 -1.488 0.681
C 0.739 -2.094 -0.668
O 0.196 3.382 1.388
H -0.958 -0.079 2.279
H 2.446 3.760 1.249
H -0.862 2.620 -2.051
C -0.586 -0.087 0.162
Br 0.820 1.208 3.952
H 2.255 -1.632 1.144
C -1.228 1.974 -1.255
C 0.161 -3.059 -2.704
O -0.102 -2.055 -1.718
C -1.984 -0.676 -0.028
H -2.735 0.090 0.159
H 1.174 -2.962 -3.084
H -0.564 -2.884 -3.491
C 1.062 2.566 1.557
H 0.767 1.313 -0.753
N 0.439 -1.157 0.280
O 1.801 0.314 1.489
C -0.208 0.876 -0.977
O 2.367 2.818 1.448

Vibrational wavenumbers, cm⁻¹: 41, 57, 74, 84, 100, 127, 132, 142, 147, 180, 184, 196, 222, 249, 261, 287, 296, 330, 343, 367, 402, 415, 444, 451, 493, 521, 565, 602, 641, 661, 717, 768, 782, 789, 802, 817, 858, 929, 959, 978, 1010, 1032, 1054, 1075, 1086, 1094, 1162, 1177, 1188, 1189, 1212, 1221, 1227, 1254, 1277, 1295, 1312, 1325, 1361, 1378, 1413, 1417, 1423, 1426, 1429, 1479, 1487, 1495, 1498, 1510, 1513, 1515, 1520, 1520, 1540, 1761, 1813, 3044, 3047, 3050, 3051, 3068, 3085, 3105, 3118, 3124, 3135, 3149, 3153, 3160, 3176, 3192, 3769
Zero-point energy: 168.0 kcal/mol
Entropy at 298.15 K (vibrations below 60 cm^-1 counted as 60): 570.5 J/(mol K)
Rotational constants (GHz): 0.635, 0.240, 0.211